## Effects of one substituent (computed, isolated molecules, 298.15 K, ±0.5 kcal/mol)

### Bond dissociation enthalpy

{"substituent": "aminomethyl", "molecule": "NCCS(=O)(=O)NCCl", "product": "[NH]S(=O)(=O)CCN + [CH2]Cl", "bond_dissociation_enthalpy_kcal_per_mol": 91.3}
{"substituent": "bromo", "molecule": "O=S(=O)(CBr)NCCl", "product": "[NH]S(=O)(=O)CBr + [CH2]Cl", "bond_dissociation_enthalpy_kcal_per_mol": 90.3}
{"substituent": "isopropyl", "molecule": "CC(C)CS(=O)(=O)NCCl", "product": "CC(C)CS([NH])(=O)=O + [CH2]Cl", "bond_dissociation_enthalpy_kcal_per_mol": 88.5}
{"substituent": "hydroxymethyl", "molecule": "O=S(=O)(CCO)NCCl", "product": "[NH]S(=O)(=O)CCO + [CH2]Cl", "bond_dissociation_enthalpy_kcal_per_mol": 87.9}
{"substituent": "methyl", "molecule": "CCS(=O)(=O)NCCl", "product": "CCS([NH])(=O)=O + [CH2]Cl", "bond_dissociation_enthalpy_kcal_per_mol": 88.3}
{"substituent": "ethynyl", "molecule": "C#CCS(=O)(=O)NCCl", "product": "C#CCS([NH])(=O)=O + [CH2]Cl", "bond_dissociation_enthalpy_kcal_per_mol": 89.9}
{"substituent": "acetyl", "molecule": "CC(=O)CS(=O)(=O)NCCl", "product": "CC(=O)CS([NH])(=O)=O + [CH2]Cl", "bond_dissociation_enthalpy_kcal_per_mol": 90.9}
{"substituent": "methylthio", "molecule": "CSCS(=O)(=O)NCCl", "product": "CSCS([NH])(=O)=O + [CH2]Cl", "bond_dissociation_enthalpy_kcal_per_mol": 91.9}
{"substituent": "cyclopropyl", "molecule": "O=S(=O)(CC1CC1)NCCl", "product": "[NH]S(=O)(=O)CC1CC1 + [CH2]Cl", "bond_dissociation_enthalpy_kcal_per_mol": 88.4}
{"substituent": "nitro", "molecule": "O=[N+]([O-])CS(=O)(=O)NCCl", "product": "[NH]S(=O)(=O)C[N+](=O)[O-] + [CH2]Cl", "bond_dissociation_enthalpy_kcal_per_mol": 92.6}
{"substituent": "carboxy", "molecule": "O=C(O)CS(=O)(=O)NCCl", "product": "[NH]S(=O)(=O)CC(=O)O + [CH2]Cl", "bond_dissociation_enthalpy_kcal_per_mol": 92.2}
{"substituent": "phenyl", "molecule": "O=S(=O)(Cc1ccccc1)NCCl", "product": "[NH]S(=O)(=O)Cc1ccccc1 + [CH2]Cl", "bond_dissociation_enthalpy_kcal_per_mol": 89.5}
{"substituent": "fluoro", "molecule": "O=S(=O)(CF)NCCl", "product": "[NH]S(=O)(=O)CF + [CH2]Cl", "bond_dissociation_enthalpy_kcal_per_mol": 91.2}
{"substituent": "dimethylamino", "molecule": "CN(C)CS(=O)(=O)NCCl", "product": "CN(C)CS([NH])(=O)=O + [CH2]Cl", "bond_dissociation_enthalpy_kcal_per_mol": 88.7}
{"substituent": "carbamoyl", "molecule": "NC(=O)CS(=O)(=O)NCCl", "product": "[NH]S(=O)(=O)CC(N)=O + [CH2]Cl", "bond_dissociation_enthalpy_kcal_per_mol": 90.8}
{"substituent": "hydroxy", "molecule": "O=S(=O)(CO)NCCl", "product": "[NH]S(=O)(=O)CO + [CH2]Cl", "bond_dissociation_enthalpy_kcal_per_mol": 89.9}
{"substituent": "benzyl", "molecule": "O=S(=O)(CCc1ccccc1)NCCl", "product": "[NH]S(=O)(=O)CCc1ccccc1 + [CH2]Cl", "bond_dissociation_enthalpy_kcal_per_mol": 90.4}
{"substituent": "acetamido", "molecule": "CC(=O)NCS(=O)(=O)NCCl", "product": "CC(=O)NCS([NH])(=O)=O + [CH2]Cl", "bond_dissociation_enthalpy_kcal_per_mol": 87.2}
{"substituent": "tert-butyl", "molecule": "CC(C)(C)CS(=O)(=O)NCCl", "product": "CC(C)(C)CS([NH])(=O)=O + [CH2]Cl", "bond_dissociation_enthalpy_kcal_per_mol": 88.4}
{"substituent": "mercapto", "molecule": "O=S(=O)(CS)NCCl", "product": "[NH]S(=O)(=O)CS + [CH2]Cl", "bond_dissociation_enthalpy_kcal_per_mol": 90.5}
{"substituent": "trifluoromethyl", "molecule": "O=S(=O)(CC(F)(F)F)NCCl", "product": "[NH]S(=O)(=O)CC(F)(F)F + [CH2]Cl", "bond_dissociation_enthalpy_kcal_per_mol": 90.3}
{"substituent": "formyl", "molecule": "O=CCS(=O)(=O)NCCl", "product": "[NH]S(=O)(=O)CC=O + [CH2]Cl", "bond_dissociation_enthalpy_kcal_per_mol": 90.3}
{"substituent": "H", "molecule": "CS(=O)(=O)NCCl", "product": "CS([NH])(=O)=O + [CH2]Cl", "bond_dissociation_enthalpy_kcal_per_mol": 87.9}
{"substituent": "amino", "molecule": "NCS(=O)(=O)NCCl", "product": "[NH]S(=O)(=O)CN + [CH2]Cl", "bond_dissociation_enthalpy_kcal_per_mol": 88.5}
{"substituent": "ethyl", "molecule": "CCCS(=O)(=O)NCCl", "product": "CCCS([NH])(=O)=O + [CH2]Cl", "bond_dissociation_enthalpy_kcal_per_mol": 88.4}
{"substituent": "methoxycarbonyl", "molecule": "COC(=O)CS(=O)(=O)NCCl", "product": "COC(=O)CS([NH])(=O)=O + [CH2]Cl", "bond_dissociation_enthalpy_kcal_per_mol": 91.8}
{"substituent": "methylsulfonyl", "molecule": "CS(=O)(=O)CS(=O)(=O)NCCl", "product": "CS(=O)(=O)CS([NH])(=O)=O + [CH2]Cl", "bond_dissociation_enthalpy_kcal_per_mol": 92.4}
{"substituent": "vinyl", "molecule": "C=CCS(=O)(=O)NCCl", "product": "C=CCS([NH])(=O)=O + [CH2]Cl", "bond_dissociation_enthalpy_kcal_per_mol": 88.3}
{"substituent": "methoxy", "molecule": "COCS(=O)(=O)NCCl", "product": "COCS([NH])(=O)=O + [CH2]Cl", "bond_dissociation_enthalpy_kcal_per_mol": 87.7}
{"substituent": "cyano", "molecule": "N#CCS(=O)(=O)NCCl", "product": "N#CCS([NH])(=O)=O + [CH2]Cl", "bond_dissociation_enthalpy_kcal_per_mol": 90.6}
{"substituent": "acetoxy", "molecule": "CC(=O)OCS(=O)(=O)NCCl", "product": "CC(=O)OCS([NH])(=O)=O + [CH2]Cl", "bond_dissociation_enthalpy_kcal_per_mol": 88.5}
{"substituent": "chloro", "molecule": "O=S(=O)(CCl)NCCl", "product": "[NH]S(=O)(=O)CCl + [CH2]Cl", "bond_dissociation_enthalpy_kcal_per_mol": 90.3}

### Deprotonation enthalpy

{"substituent": "nitro", "molecule": "COC(=O)c1cc([N+](=O)[O-])n[nH]1", "product": "COC(=O)c1cc([N+](=O)[O-])n[n-]1", "deprotonation_enthalpy_kcal_per_mol": 325.9}
{"substituent": "carbamoyl", "molecule": "COC(=O)c1cc(C(N)=O)n[nH]1", "product": "COC(=O)c1cc(C(N)=O)n[n-]1", "deprotonation_enthalpy_kcal_per_mol": 334.6}
{"substituent": "H", "molecule": "COC(=O)c1ccn[nH]1", "product": "COC(=O)c1ccn[n-]1", "deprotonation_enthalpy_kcal_per_mol": 345.1}
{"substituent": "acetoxy", "molecule": "COC(=O)c1cc(OC(C)=O)n[nH]1", "product": "COC(=O)c1cc(OC(C)=O)n[n-]1", "deprotonation_enthalpy_kcal_per_mol": 337.2}
{"substituent": "methyl", "molecule": "COC(=O)c1cc(C)n[nH]1", "product": "COC(=O)c1cc(C)n[n-]1", "deprotonation_enthalpy_kcal_per_mol": 346.3}
{"substituent": "mercapto", "molecule": "COC(=O)c1cc(S)n[nH]1", "product": "COC(=O)c1cc(S)n[n-]1", "deprotonation_enthalpy_kcal_per_mol": 339.2}
{"substituent": "methylthio", "molecule": "COC(=O)c1cc(SC)n[nH]1", "product": "COC(=O)c1cc(SC)n[n-]1", "deprotonation_enthalpy_kcal_per_mol": 340.3}
{"substituent": "fluoro", "molecule": "COC(=O)c1cc(F)n[nH]1", "product": "COC(=O)c1cc(F)n[n-]1", "deprotonation_enthalpy_kcal_per_mol": 339.2}
{"substituent": "trifluoromethyl", "molecule": "COC(=O)c1cc(C(F)(F)F)n[nH]1", "product": "COC(=O)c1cc(C(F)(F)F)n[n-]1", "deprotonation_enthalpy_kcal_per_mol": 332.4}
{"substituent": "cyclopropyl", "molecule": "COC(=O)c1cc(C2CC2)n[nH]1", "product": "COC(=O)c1cc(C2CC2)n[n-]1", "deprotonation_enthalpy_kcal_per_mol": 345.5}
{"substituent": "phenyl", "molecule": "COC(=O)c1cc(-c2ccccc2)n[nH]1", "product": "COC(=O)c1cc(-c2ccccc2)n[n-]1", "deprotonation_enthalpy_kcal_per_mol": 339.5}
{"substituent": "dimethylamino", "molecule": "COC(=O)c1cc(N(C)C)n[nH]1", "product": "COC(=O)c1cc(N(C)C)n[n-]1", "deprotonation_enthalpy_kcal_per_mol": 346.0}
{"substituent": "carboxy", "molecule": "COC(=O)c1cc(C(=O)O)n[nH]1", "product": "COC(=O)c1cc(C(=O)O)n[n-]1", "deprotonation_enthalpy_kcal_per_mol": 327.0}